Bond dissociation enthalpy by substituent (computed, gas phase, 298.15 K, from a machine-learned potential, ±2 kJ/mol)

| substituent | molecule | product | bond dissociation enthalpy (kJ/mol) |
| --- | --- | --- | --- |
| phenoxy | CC(Oc1ccccc1)C(=O)O | CC([C]=O)Oc1ccccc1 + [OH] | 453 |
| 2-thienyl | CC(C(=O)O)c1cccs1 | CC([C]=O)c1cccs1 + [OH] | 456 |
| methyl | CC(C)C(=O)O | CC(C)[C]=O + [OH] | 456 |
| acetyl | CC(=O)C(C)C(=O)O | CC(=O)C(C)[C]=O + [OH] | 452 |
| acetamido | CC(=O)NC(C)C(=O)O | CC(=O)NC(C)[C]=O + [OH] | 462 |